**Bond strengths (computed, isolated molecules, 298.15 K, some bonds left out, machine-learned potential, ±2 kJ/mol)**

COC(=O)NC(N)=S:

bond: radicals formed; bond dissociation enthalpy (kJ/mol)
C-O: methyl radical, [CH3] + NC(=S)NC([O])=O; 333.5
C-N: CO[C]=O + [NH]C(N)=S; 400.7
N-H: COC(=O)[N]C(N)=S + hydrogen atom, [H]; 406.6
N-H: COC(=O)NC([NH])=S + hydrogen atom, [H]; 417.2
C-H: [CH2]OC(=O)NC(N)=S + hydrogen atom, [H]; 419.0
C-N: COC(=O)N[C]=S + amino radical, [NH2]; 422.8
C-N: COC([NH])=O + N[C]=S; 424.5
C-O: methoxy radical, C[O] + NC(=S)N[C]=O; 427.3

O=C(CF)OO[N+](=O)[O-]:

N-O: [O]OC(=O)CF + O=[N+][O-]; 115.0
O-O: [O]C(=O)CF + [O][N+](=O)[O-]; 124.8
C-H: O=C([CH]F)OO[N+](=O)[O-] + hydrogen atom, [H]; 390.8
C-F: [CH2]C(=O)OO[N+](=O)[O-] + fluorine atom, [F]; 427.9

N#Cc1ccc(C2CC2C(F)F)cc1:

C-H: N#Cc1ccc([C]2CC2C(F)F)cc1 + hydrogen atom, [H]; 405.7
C-H: N#Cc1ccc(C2CC2[C](F)F)cc1 + hydrogen atom, [H]; 418.5
C-C: N#Cc1ccc(C2[CH]C2)cc1 + F[CH]F; 432.7
C-H: N#Cc1ccc(C2C[C]2C(F)F)cc1 + hydrogen atom, [H]; 458.5
C-H: N#Cc1ccc(C2[CH]C2C(F)F)cc1 + hydrogen atom, [H]; 459.9
C-H: N#Cc1c[c]c(C2CC2C(F)F)cc1 + hydrogen atom, [H]; 471.5
C-C: N#Cc1cc[c]cc1 + FC(F)C1[CH]C1; 474.5
C-H: N#Cc1[c]cc(C2CC2C(F)F)cc1 + hydrogen atom, [H]; 478.8
C-F: N#Cc1ccc(C2CC2[CH]F)cc1 + fluorine atom, [F]; 494.8
C-C: [C]#N + FC(F)C1CC1c1cc[c]cc1; 561.8

O=CCC=Cc1cccc(C(=O)O)c1:

C-C: formyl radical, [CH]=O + [CH2]C=Cc1cccc(C(=O)O)c1; 268.2
C-H: O=C[CH]C=Cc1cccc(C(=O)O)c1 + hydrogen atom, [H]; 318.6
C-H: O=[C]CC=Cc1cccc(C(=O)O)c1 + hydrogen atom, [H]; 373.0
C-C: [CH2]C=O + [CH]=Cc1cccc(C(=O)O)c1; 391.9
C-H: O=CCC=[C]c1cccc(C(=O)O)c1 + hydrogen atom, [H]; 438.4
C-C: O=CCC=Cc1c[c]ccc1 + O=[C]O; 447.3
O-H: [O]C(=O)c1cccc(C=CCC=O)c1 + hydrogen atom, [H]; 458.0
C-O: O=[C]c1cccc(C=CCC=O)c1 + hydroxyl radical, [OH]; 458.5
C-H: O=CC[C]=Cc1cccc(C(=O)O)c1 + hydrogen atom, [H]; 460.2
C-H: O=CCC=Cc1[c]ccc(C(=O)O)c1 + hydrogen atom, [H]; 470.4
C-H: O=CCC=Cc1c[c]cc(C(=O)O)c1 + hydrogen atom, [H]; 472.8
C-H: O=CCC=Cc1[c]c(C(=O)O)ccc1 + hydrogen atom, [H]; 475.0
C-H: O=CCC=Cc1cc[c]c(C(=O)O)c1 + hydrogen atom, [H]; 477.8
C-C: [CH]=CCC=O + O=C(O)c1c[c]ccc1; 490.0

CC(C)(C)C(N)(O)CB(O)O:

C-C: tert-butyl radical, C[C](C)C + N[C](O)CB(O)O; 337.2
C-C: CC(C)(C)[C](N)O + [CH2]B(O)O; 349.9
C-C: methyl radical, [CH3] + C[C](C)C(N)(O)CB(O)O; 361.5
C-N: CC(C)(C)[C](O)CB(O)O + amino radical, [NH2]; 368.2
C-O: CC(C)(C)[C](N)CB(O)O + hydroxyl radical, [OH]; 396.8
C-H: CC(C)(C)C(N)(O)[CH]B(O)O + hydrogen atom, [H]; 401.8
C-H: [CH2]C(C)(C)C(N)(O)CB(O)O + hydrogen atom, [H]; 423.5
N-H: CC(C)(C)C([NH])(O)CB(O)O + hydrogen atom, [H]; 424.6
O-H: CC(C)(C)C(N)([O])CB(O)O + hydrogen atom, [H]; 441.7
C-B: [CH2]C(N)(O)C(C)(C)C + O[B]O; 449.8
O-H: CC(C)(C)C(N)(O)CB([O])O + hydrogen atom, [H]; 494.2
B-O: CC(C)(C)C(N)(O)C[B]O + hydroxyl radical, [OH]; 643.2

CC(=O)c1cccc2ccc(Cl)cc12:

C-C: methyl radical, [CH3] + O=[C]c1cccc2ccc(Cl)cc12; 345.4
C-C: acetyl radical, C[C]=O + Clc1ccc2ccc[c]c2c1; 398.7
C-H: [CH2]C(=O)c1cccc2ccc(Cl)cc12 + hydrogen atom, [H]; 400.9
C-Cl: CC(=O)c1cccc2cc[c]cc12 + chlorine atom, [Cl]; 404.9
C-H: CC(=O)c1[c]ccc2ccc(Cl)cc12 + hydrogen atom, [H]; 463.8
C-H: CC(=O)c1cccc2ccc(Cl)[c]c12 + hydrogen atom, [H]; 472.0
C-H: CC(=O)c1cc[c]c2ccc(Cl)cc12 + hydrogen atom, [H]; 473.4
C-H: CC(=O)c1cccc2[c]cc(Cl)cc12 + hydrogen atom, [H]; 473.8
C-H: CC(=O)c1c[c]cc2ccc(Cl)cc12 + hydrogen atom, [H]; 473.9
C-H: CC(=O)c1cccc2c[c]c(Cl)cc12 + hydrogen atom, [H]; 479.3

O=NOCC(=O)O:

N-O: [N]=O + [O]CC(=O)O; 173.7
C-O: [O]N=O + [CH2]C(=O)O; 219.2
C-C: [CH2]ON=O + O=[C]O; 364.3
C-O: O=[C]CON=O + hydroxyl radical, [OH]; 456.3
O-H: [O]C(=O)CON=O + hydrogen atom, [H]; 465.6

C=C(C)CC(N)(O)C1CC1:

C-C: [CH2]C(=C)C + N[C](O)C1CC1; 303.4
C-N: C=C(C)C[C](O)C1CC1 + amino radical, [NH2]; 359.8
C-H: [CH2]C(=C)CC(N)(O)C1CC1 + hydrogen atom, [H]; 375.1
C-H: C=C(C)[CH]C(N)(O)C1CC1 + hydrogen atom, [H]; 382.0
C-O: C=C(C)C[C](N)C1CC1 + hydroxyl radical, [OH]; 390.7
C-C: C=C(C)C[C](N)O + [CH]1CC1; 400.7
C-C: C=[C]CC(N)(O)C1CC1 + methyl radical, [CH3]; 413.8
C-C: C=[C]C + [CH2]C(N)(O)C1CC1; 419.2
N-H: C=C(C)CC([NH])(O)C1CC1 + hydrogen atom, [H]; 426.2
O-H: C=C(C)CC(N)([O])C1CC1 + hydrogen atom, [H]; 443.2
C-H: C=C(C)CC(N)(O)[C]1CC1 + hydrogen atom, [H]; 450.9
C-H: C=C(C)CC(N)(O)C1[CH]C1 + hydrogen atom, [H]; 454.5
C-H: [CH]=C(C)CC(N)(O)C1CC1 + hydrogen atom, [H]; 467.0